# Computed electron affinities of radicals (gas phase, 298.15 K, ±1.8 kJ/mol)

radical,anion,electron affinity (kJ/mol)
C=CCO[O],C=CCO[O-],130.9
C=CCCO[O],C=CCCO[O-],134.2
C=C(C)CO[O],C=C(C)CO[O-],136.6
C#CCCO[O],C#CCCO[O-],148.0
[O]CCCON=O,O=NOCCC[O-],216.6
O=NOC[S],O=NOC[S-],253.7
[C]#CCCOO,[C-]#CCCOO,330.8